Conformers, computed (gas phase, atoms numbered as in the SMILES, hydrogens last, from a machine-learned potential, ±0.1 kcal/mol)

FC/C=N/CC(F)(F)F

conformer: shape | ΔE (kcal/mol)
1: F1-C2-C3-N4 -142°; C3-N4-C5-C6 119°; N4-C5-C6-F7 59° | 0.00
2: F1-C2-C3-N4 145°; C3-N4-C5-C6 128°; N4-C5-C6-F7 -179° | 0.18
3: F1-C2-C3-N4 1°; C3-N4-C5-C6 -121°; N4-C5-C6-F7 -180° | 2.00
4: F1-C2-C3-N4 0°; C3-N4-C5-C6 180°; N4-C5-C6-F7 -180° | 3.54

CCOc1cccc(OC)c1

1: C1-C2-O3-C4 -180°; C2-O3-C4-C5 -180°; C7-C8-O9-C10 1° | 0.00
2: C1-C2-O3-C4 180°; C2-O3-C4-C5 0°; C7-C8-O9-C10 -179° | 0.00
3: C1-C2-O3-C4 -180°; C2-O3-C4-C5 0°; C7-C8-O9-C10 0° | 0.46
4: C1-C2-O3-C4 -180°; C2-O3-C4-C5 -180°; C7-C8-O9-C10 179° | 0.70
5: C1-C2-O3-C4 79°; C2-O3-C4-C5 3°; C7-C8-O9-C10 179° | 1.20

C[C@@H](c1cccnc1)c1nncnc1OC(F)(F)F

1: C1-C2-C3-C4 66°; C1-C2-C9-N10 -23°; N13-C14-O15-C16 -3°; C14-O15-C16-F17 63° | 0.00
2: C1-C2-C3-C4 -112°; C1-C2-C9-N10 -16°; N13-C14-O15-C16 -3°; C14-O15-C16-F17 -60° | 0.52
3: C1-C2-C3-C4 -115°; C1-C2-C9-N10 -20°; N13-C14-O15-C16 -2°; C14-O15-C16-F17 -61° | 0.52

CC[P@@](C)c1nc(C=O)c(O[C@@H](F)NC(=O)COC)o1

1: C1-C2-P3-C4 -170°; C2-P3-C5-N6 -92°; N6-C7-C8-O9 163°; C7-C10-O11-C12 103°; C10-O11-C12-F13 -174° | 0.00
2: C1-C2-P3-C4 -180°; C2-P3-C5-N6 5°; N6-C7-C8-O9 176°; C7-C10-O11-C12 104°; C10-O11-C12-F13 138° | 1.24
3: C1-C2-P3-C4 -170°; C2-P3-C5-N6 130°; N6-C7-C8-O9 180°; C7-C10-O11-C12 65°; C10-O11-C12-F13 96° | 1.41
4: C1-C2-P3-C4 77°; C2-P3-C5-N6 22°; N6-C7-C8-O9 -180°; C7-C10-O11-C12 65°; C10-O11-C12-F13 98° | 1.44
5: C1-C2-P3-C4 180°; C2-P3-C5-N6 9°; N6-C7-C8-O9 179°; C7-C10-O11-C12 171°; C10-O11-C12-F13 77° | 1.58

C/N=C(\CCC#N)[Si](C)(C)C

1: N2-C3-C4-C5 -77°; C3-C4-C5-C6 -61°; N2-C3-Si8-C9 -177° | 0.00
2: N2-C3-C4-C5 80°; C3-C4-C5-C6 177°; N2-C3-Si8-C9 111° | 0.17
3: N2-C3-C4-C5 109°; C3-C4-C5-C6 -64°; N2-C3-Si8-C9 40° | 0.69

CSC(=O)CCl

1: C1-S2-C3-O4 2°; S2-C3-C5-Cl6 91° | 0.00
2: C1-S2-C3-O4 0°; S2-C3-C5-Cl6 -179° | 0.06